Calculated geometry (gas phase, Å, at the energy minimum)

32
C10H14Br3N3O2
O -2.30 1.21 -1.79
Br -2.04 -2.17 -2.28
C 2.77 -1.17 0.56
H 2.06 1.94 0.80
H -1.70 -0.01 -0.22
H 3.50 -1.04 -0.23
O 2.60 1.14 0.91
C -1.34 0.40 -1.17
C 0.80 -0.20 1.68
C -0.79 -0.72 -2.04
H 1.15 -1.73 -1.91
H -4.24 1.75 -1.81
H -0.58 -0.34 -3.04
H 0.16 -1.73 -0.43
C -0.75 -0.79 2.96
C -0.06 1.21 -0.94
C 0.46 -1.15 -1.30
C -3.60 1.06 -1.26
H 3.28 -1.19 1.52
C 1.80 0.02 0.57
N 0.02 -0.06 3.75
H 1.76 0.90 3.20
H -3.97 0.04 -1.38
Br -0.29 2.53 0.48
H 0.10 1.82 -1.82
N 1.01 0.30 2.90
C 1.10 0.18 -0.81
Br 2.47 0.73 -2.11
H -1.65 -1.25 3.32
H -3.62 1.33 -0.20
H 2.23 -2.10 0.43
N -0.31 -0.92 1.68

Structure: CO[C@H]1[C@H](Br)C[C@](Br)([C@@](C)(O)c2ncn[nH]2)[C@@H]1Br

32
C10H14Br3N3O2
C -1.00 1.64 0.98
Br -2.36 3.01 0.76
C -1.60 0.25 1.27
H -2.28 0.03 4.45
C 1.80 -0.91 -0.93
C -0.77 -0.68 0.40
C 1.14 0.58 -2.80
H -0.25 2.29 -0.99
H 0.17 -0.86 0.92
H -0.42 1.97 1.84
H 0.93 1.47 0.03
H 1.83 0.10 -3.48
Br -1.58 -2.41 0.21
H 1.57 -2.99 -1.07
H -3.43 0.27 3.11
H -0.67 -1.49 -2.77
C -0.46 0.12 -0.86
C 0.65 -0.46 -1.79
O 0.23 -1.64 -2.45
N 2.66 -0.15 -0.28
C -0.12 1.49 -0.27
C 3.45 -1.07 0.35
N 2.06 -2.20 -0.70
C -2.42 0.47 3.46
N 3.12 -2.33 0.12
H 1.65 1.40 -2.30
O -1.47 -0.14 2.61
H -2.65 0.22 0.96
H 4.27 -0.80 0.99
H 0.30 0.97 -3.37
Br -2.10 0.30 -1.94
H -2.27 1.55 3.52

Structure: CO[C@H]1[C@H](Br)C[C@@](Br)([C@](C)(O)c2ncn[nH]2)[C@@H]1Br

32
C10H14Br3N3O2
N 0.17 -1.58 -2.97
H -1.87 -2.73 -0.86
C -0.74 1.59 0.57
C -2.37 0.41 -1.72
H 3.90 1.20 3.30
H 0.41 0.35 -2.76
N -0.77 -3.55 -2.39
H -3.09 -0.23 -1.21
C 2.82 1.06 3.29
N -1.25 -2.54 -1.64
C 0.08 -2.92 -3.18
C 0.19 1.74 1.78
H 0.76 -0.20 2.59
C -0.94 -0.01 -1.42
H 2.33 1.97 3.66
C -0.58 0.14 0.08
C 0.88 -0.13 0.43
H 1.49 0.40 -0.30
H 0.65 -3.44 -3.93
H 0.81 2.63 1.70
H -1.77 1.84 0.80
C -0.67 -1.38 -1.98
Br -0.79 1.98 3.45
H 2.55 0.23 3.94
C 1.10 0.49 1.81
O 2.46 0.78 1.95
H -2.53 1.44 -1.41
Br 1.49 -1.96 0.38
O -0.07 0.88 -2.10
H -0.39 2.23 -0.23
H -2.53 0.34 -2.79
Br -1.76 -1.00 1.18

Structure: CO[C@H]1[C@H](Br)C[C@@](Br)([C@@](C)(O)c2ncn[nH]2)[C@@H]1Br

32
C9H17BrN4O
H -0.50 2.39 -0.84
H 0.96 -1.16 2.91
H 0.43 0.30 -3.51
Br -2.43 -2.19 -1.24
H -1.11 1.51 2.66
H 0.94 2.65 1.67
C -0.40 -2.03 -1.23
C 0.19 2.16 1.05
N 3.11 0.68 0.23
C 1.99 0.70 0.55
H 1.12 -2.86 2.45
H 0.04 -3.55 0.06
H 2.08 -1.63 1.62
C -1.14 2.16 1.78
H 1.03 -0.48 -1.41
N 0.21 -2.57 -0.10
C -0.63 0.25 -3.23
H -1.95 1.85 1.13
H 1.00 3.01 -0.60
H -1.18 0.05 0.55
N 0.09 2.89 -0.18
H -1.17 1.07 -3.69
H -0.13 -2.53 -2.15
C -0.16 -0.29 0.39
H -1.35 3.18 2.10
C -0.01 -1.69 1.05
H -0.96 -1.93 1.54
H -1.06 -0.69 -3.59
N 0.71 0.75 0.93
C -0.02 -0.55 -1.12
C 1.11 -1.84 2.06
O -0.79 0.38 -1.83

Structure: CO[C@H]1[C@H](N(C#N)[C@H](C)N)[C@H](C)N[C@H]1Br

32
C9H17BrN4O
H -0.37 -0.53 -1.58
H 3.08 -0.42 -0.03
C 0.15 2.23 -1.09
N 1.06 1.60 -1.95
H 2.38 1.11 0.51
H -1.64 -2.92 -0.19
N 1.81 -3.12 -0.55
H -0.16 1.26 0.83
C -0.35 -2.57 2.13
H -2.29 2.96 0.02
Br 0.97 3.67 0.12
H -2.28 1.90 1.44
C 1.57 0.36 -1.36
H 1.71 2.19 -2.44
N 0.45 -1.18 0.27
H -0.08 -3.52 1.67
H -1.08 -0.64 1.54
C -2.52 1.96 0.38
C -0.76 -1.57 1.07
H 0.50 -2.20 2.70
H 1.90 -0.29 -2.17
H -0.60 2.82 -1.60
C -0.42 1.10 -0.22
C 2.70 0.54 -0.36
O -1.82 0.97 -0.35
H -2.22 -1.37 -0.34
H 3.52 1.08 -0.84
H -1.19 -2.74 2.79
N -1.87 -2.07 0.31
C 1.16 -2.23 -0.18
H -3.58 1.76 0.24
C 0.26 -0.16 -0.76

Structure: CO[C@H]1[C@H](N(C#N)[C@H](C)N)[C@H](C)N[C@@H]1Br

32
C9H17BrN4O
C 1.11 -0.37 -0.66
H -0.60 -2.96 2.48
C -1.70 1.52 -0.04
H -1.89 2.88 1.63
C -0.70 -1.95 2.07
H 2.93 1.19 -1.62
Br 1.07 -2.74 -2.35
H -2.35 0.91 -0.66
H 2.89 -0.27 -2.66
H 1.38 -3.29 0.68
N 1.17 -2.32 0.51
C -0.31 -0.58 -0.11
H -1.74 -1.65 2.15
C -0.25 -1.95 0.63
H -3.21 2.95 0.46
C 2.35 0.64 -2.37
H -0.38 1.96 -1.52
H -0.09 -1.28 2.68
H -0.97 -0.68 -0.97
C -0.03 1.05 1.60
N -0.84 0.53 0.68
H -0.45 3.09 -0.33
H 2.77 -1.87 -0.74
H -0.86 -2.65 0.06
C 1.69 -1.78 -0.67
H -3.10 1.59 1.60
N 0.67 1.52 2.40
O 1.06 0.33 -1.87
H 1.71 0.19 0.08
C -2.53 2.28 0.98
H 2.21 1.26 -3.25
N -1.00 2.45 -0.89

Structure: CO[C@H]1[C@H](N(C#N)[C@@H](C)N)[C@H](C)N[C@H]1Br